Geometry, calculated (isolated molecules, Å, at the energy minimum):

41
C12H23N3O3
C 1.14 0.63 3.97
O -0.53 -0.02 -2.26
H 2.49 1.16 -3.12
C -1.79 -1.36 -3.83
H 2.07 -0.50 -2.72
C 0.10 1.73 0.31
N 0.89 1.89 -0.80
C -0.61 -1.29 -2.88
O -0.56 1.04 2.29
H 0.02 -1.89 3.83
H -1.15 -1.53 2.56
H -2.29 0.20 3.95
C 1.94 0.88 -1.03
N 0.41 0.93 1.27
H 0.18 1.01 -3.92
C -0.71 -2.38 -1.82
C 0.21 2.18 -2.06
H 0.71 3.01 -2.58
C -0.20 0.21 3.40
H 0.32 -1.50 -3.43
C 0.38 0.90 -2.85
C 1.83 0.54 -2.52
H -2.71 -1.14 -3.29
H 1.36 0.06 4.88
H -1.67 -0.63 -4.63
H 1.93 0.47 3.25
H 0.59 -1.42 2.23
H 1.11 1.69 4.23
H -0.79 2.35 0.36
C -0.19 -1.25 2.98
H -0.66 -2.65 0.19
H -1.86 -2.36 -4.26
H -0.49 -0.99 -0.31
O -0.87 -3.55 -2.15
H 2.92 1.28 -0.76
C -1.32 0.46 4.39
H -0.83 2.43 -1.90
H -1.34 1.51 4.68
H 1.74 0.01 -0.41
H -1.17 -0.14 5.29
N -0.59 -1.97 -0.54
SMILES: C[C@@H](O[C@@H]1CCN(/C=N/OC(C)(C)C)C1)C(N)=O

41
C12H23N3O3
H 2.84 2.47 1.85
H 0.32 0.80 -0.44
C 1.13 1.07 0.22
C 0.84 2.27 1.11
C -0.84 -1.30 -2.85
H -1.52 -3.10 -0.93
H -0.29 -0.44 -3.23
C -1.54 2.36 0.85
C -2.63 3.08 1.61
N 1.40 -2.01 -0.10
H 0.93 3.21 0.57
C 1.92 0.59 2.45
H 2.40 -1.76 1.59
N -1.78 -0.06 1.04
N 1.39 0.02 1.20
H -0.95 -0.02 1.62
H 1.29 0.31 3.29
C 1.31 -2.60 -2.86
H -1.23 2.94 -0.02
H -2.29 4.07 1.91
H 0.99 -3.18 -3.73
H 2.01 1.27 -0.40
C -2.09 1.04 0.32
H -3.51 3.18 0.98
H 2.93 0.24 2.65
H -1.66 -0.95 -2.24
C 0.09 -2.20 -2.04
C 1.75 -1.27 0.88
O -0.43 2.19 1.73
H -1.24 -1.86 -3.69
H 1.60 2.66 3.10
C -0.65 -3.41 -1.50
H 1.84 -1.72 -3.20
H -0.98 -4.04 -2.33
H 0.00 -4.00 -0.86
C 1.88 2.11 2.21
H -1.98 -0.95 0.60
O 0.49 -1.34 -0.95
H 1.98 -3.22 -2.26
H -2.90 2.52 2.50
O -2.82 1.03 -0.66
SMILES: C[C@@H](O[C@H]1CCN(/C=N\OC(C)(C)C)C1)C(N)=O

22
C6H11NO3S
H -3.13 2.17 -0.59
H 2.82 0.58 -0.12
C -1.75 1.38 0.90
S -2.45 -0.06 -1.19
H 0.68 -1.84 -2.71
C 2.57 -0.10 0.69
H -1.13 2.20 1.27
C -0.98 0.08 0.88
H -2.61 1.26 1.56
H 0.92 -1.38 1.24
H 3.32 -0.88 0.74
H 2.54 0.45 1.62
O -1.77 -0.84 0.15
N 0.69 -1.21 -1.93
C -2.20 1.62 -0.53
O 0.26 0.32 0.28
C 1.32 -1.63 -0.81
C 1.21 -0.73 0.41
H -1.43 2.12 -1.11
H -0.03 -0.51 -1.87
H -0.85 -0.38 1.86
O 2.00 -2.64 -0.75
SMILES: C[C@@H](O[C@H]1CCSO1)C(N)=O

24
C5H12N2O4S
H -1.05 2.61 -0.62
H -0.88 -3.17 -0.87
C -0.91 2.45 0.44
S 0.15 -0.66 -1.89
H -0.93 -0.10 2.31
N 1.68 -1.25 -1.92
H 2.37 -0.52 -1.90
C -0.37 -2.64 -0.07
N 0.48 2.46 0.80
O -0.61 -1.37 -2.87
H 0.67 -2.95 -0.04
O 0.24 0.77 -1.91
H -1.50 -0.80 -0.30
H 0.17 2.04 2.83
H 0.99 2.04 0.03
O -1.44 1.15 0.81
H 1.81 -1.91 -2.67
H 1.53 1.15 2.10
C 0.53 1.54 1.93
O 0.28 -0.45 0.68
C -0.46 0.46 1.51
H -1.46 3.19 1.02
C -0.47 -1.15 -0.27
H -0.84 -2.90 0.88
SMILES: C[C@@H](O[C@H]1CNCO1)S(N)(=O)=O